**Calculated reaction thermochemistry (isolated molecules, 298.15 K, machine-learned potential, ±0.8 kcal/mol)**

reaction	type	heat of reaction (kcal/mol)
C#CCC=CCOC(C=C)c1ccncc1 + C ⇌ C#CCC + C=CCOC(C=C)c1ccncc1	exchange of groups with methane	5.0
C#CCC=CCOC(C=C)c1ccncc1 + [H][H] ⇌ C#CCC=CCOC(CC)c1ccncc1	hydrogenation of the C=C bond	-32.0
C#CCC=CCOC(C=C)c1ccncc1 + [H][H] ⇌ C#CCCCCOC(C=C)c1ccncc1	hydrogenation of the C=C bond	-29.7
C#CCC=CCOC(C=C)c1ccncc1 + Br ⇌ C#CCC=CCOC(c1ccncc1)C(C)Br	addition of hydrogen bromide to the C=C bond	-20.2
C#CCC=CCOC(C=C)c1ccncc1 + ClCl ⇌ C#CCC=CCOC(C=C)c1ccncc1Cl + Cl	chlorination of the aromatic ring	-28.4
C#CCC=CCOC(C=C)c1ccncc1 + C=CC=C ⇌ C#CCC=CCOC(c1ccncc1)C1CC=CCC1	Diels-Alder reaction with 1,3-butadiene	-41.3
C#CCC=CCOC(C=C)c1ccncc1 + C=CC=C ⇌ C#CCC1CC=CCC1COC(C=C)c1ccncc1	Diels-Alder reaction with 1,3-butadiene	-40.7
C#CCC=CCOC(C=C)c1ccncc1 + Cl ⇌ C#CCCC(Cl)COC(C=C)c1ccncc1	addition of hydrogen chloride to the C=C bond	-15.9
C#CCC=CCOCC=C + [H][H] ⇌ C#CCC=CCOCCC	hydrogenation of the C=C bond	-30.8
C#CCC=CCOCC=C + C=CC=C ⇌ C#CCC=CCOCC1CC=CCC1	Diels-Alder reaction with 1,3-butadiene	-40.4
C#CCC=CCOCC=C + BrBr ⇌ C#CCC=CCOCC(Br)CBr	addition of bromine to the C=C bond	-29.8
C#CCC=CCOCC=C + Br ⇌ C#CCC=CCOCCCBr	addition of hydrogen bromide to the C=C bond	-18.1
C#CCC=CCOCC=C + C ⇌ C#CCC=CCOC + C=CC	exchange of groups with methane	4.1
C#CCC=CCOCC=C + ClCl ⇌ C#CCC=CCOC(Cl)C=C + Cl	chlorination of a saturated carbon	-33.4
C#CCC=CCOCC=C + [H][H] ⇌ C=CCC=CCOCC=C	hydrogenation of the C#C bond to C=C	-40.1
C#CCC=CCOCC=C + C=CC=C ⇌ C#CCC1CC=CCC1COCC=C	Diels-Alder reaction with 1,3-butadiene	-40.8
C=CC(Br)OCC=CC(F)(F)F + Br ⇌ FC(F)(F)C=CCOC(Br)CCBr	addition of hydrogen bromide to the C=C bond	-18.1
C=CC(Br)OCC=CC(F)(F)F + [H][H] ⇌ C=CC(Br)OCCCC(F)(F)F	hydrogenation of the C=C bond	-33.2
C=CC(Br)OCC=CC(F)(F)F + N ⇌ C=CC(N)OCC=CC(F)(F)F + Br	exchange of bromine for amino	1.3
C=CC(Br)OCC=CC(F)(F)F + Cl ⇌ C=CC(Cl)OCC=CC(F)(F)F + Br	exchange of bromine for chlorine	1.9
C=CC(Br)OCC=CC(F)(F)F + C ⇌ C=CC + FC(F)(F)C=CCOCBr	exchange of groups with methane	5.8
C=CC(Br)OCC=CC(F)(F)F + O ⇌ C=CC(Br)OCC(O)CC(F)(F)F	addition of water to the C=C bond	-13.4
C=CC(Br)OCC=CC(F)(F)F + BrBr ⇌ FC(F)(F)C=CCOC(Br)C(Br)CBr	addition of bromine to the C=C bond	-25.4
C=CC(Br)OCC=CC(F)(F)F + ClCl ⇌ C=CC(Cl)(Br)OCC=CC(F)(F)F + Cl	chlorination of a saturated carbon	-27.3
C=CC(C#CC)OCC=CC(=O)O + ClCl ⇌ C=CC(C#CC)OC(Cl)C=CC(=O)O + Cl	chlorination of a saturated carbon	-32.7
C=CC(C#CC)OCC=CC(=O)O + BrBr ⇌ C=CC(C#CC)OCC(Br)C(Br)C(=O)O	addition of bromine to the C=C bond	-22.4
C=CC(C#CC)OCC=CC(=O)O + Br ⇌ CC#CC(OCC=CC(=O)O)C(C)Br	addition of hydrogen bromide to the C=C bond	-20.4
C=CC(C#CC)OCC=CC(=O)O + [H][H] ⇌ C=CC(C#CC)OCCCC(=O)O	hydrogenation of the C=C bond	-28.8
C=CC(C#CC)OCC=CC(=O)O + [H][H] ⇌ CC#CC(CC)OCC=CC(=O)O	hydrogenation of the C=C bond	-32.6
C=CC(C#CC)OCC=CC(=O)O + Br ⇌ C=CC(C#CC)OCCC(Br)C(=O)O	addition of hydrogen bromide to the C=C bond	-13.1
C=CC(C#CC)OCC=CC(=O)O + CN ⇌ C=CC(C#CC)OCC=CC(=O)NC + O	condensation of the acid with methylamine	-5.2
C=CC(C#CC)OCC=CC(=O)O + [H][H] ⇌ C=CC(C=CC)OCC=CC(=O)O	hydrogenation of the C#C bond to C=C	-40.1